Conformers of CSC[C@@H](CC=O)c1ccc([N+](=O)[O-])cc1, calculated (gas phase, atoms numbered as in the SMILES, hydrogens last, machine-learned potential, ±0.4 kJ/mol)

{"conformer": "1", "shape": "C1-S2-C3-C4 70°; S2-C3-C4-C5 51°; C3-C4-C5-C6 -82°; C4-C5-C6-O7 -43°; C3-C4-C8-C9 -68°", "energy_above_the_lowest_kj_per_mol": 0.00}
{"conformer": "2", "shape": "C1-S2-C3-C4 70°; S2-C3-C4-C5 65°; C3-C4-C5-C6 -163°; C4-C5-C6-O7 9°; C3-C4-C8-C9 -54°", "energy_above_the_lowest_kj_per_mol": 1.72}
{"conformer": "3", "shape": "C1-S2-C3-C4 -95°; S2-C3-C4-C5 -65°; C3-C4-C5-C6 -73°; C4-C5-C6-O7 -2°; C3-C4-C8-C9 83°", "energy_above_the_lowest_kj_per_mol": 2.51}
{"conformer": "4", "shape": "C1-S2-C3-C4 -61°; S2-C3-C4-C5 -177°; C3-C4-C5-C6 -163°; C4-C5-C6-O7 11°; C3-C4-C8-C9 128°", "energy_above_the_lowest_kj_per_mol": 6.07}
{"conformer": "5", "shape": "C1-S2-C3-C4 180°; S2-C3-C4-C5 66°; C3-C4-C5-C6 -165°; C4-C5-C6-O7 9°; C3-C4-C8-C9 123°", "energy_above_the_lowest_kj_per_mol": 6.25}